Reaction enthalpies from bond strengths, computed (isolated molecules, 298.15 K, bond dissociation enthalpies in kJ/mol, machine-learned potential, ±2 kJ/mol):

N#Cc1nccc(O)n1 + S -> Oc1ccnc(S)n1 + C#N: ΔH 8.8 kJ/mol
  broken: C-C in N#Cc1nccc(O)n1 522.7, S-H in S 380.5
  formed: C-S in Oc1ccnc(S)n1 366.1, C-H in C#N 528.3

Fc1cc(Cl)ccn1 + N -> Nc1c(Cl)ccnc1F + [H][H]: ΔH 44.0 kJ/mol
  broken: C-H in Fc1cc(Cl)ccn1 488.8, N-H in N 448.6
  formed: C-N in Nc1c(Cl)ccnc1F 458.0, H-H in [H][H] 435.4

C=CCC(CF)=NO + Br -> C=CBr + CC(CF)=NO: ΔH 23.1 kJ/mol
  broken: C-C in C=CCC(CF)=NO 364.9, Br-H in Br 364.7
  formed: C-Br in C=CBr 333.9, C-H in CC(CF)=NO 372.6